Calculated bond lengths and angles (isolated molecules, atoms numbered as in the SMILES, hydrogens last)

**CC(=O)N[C@@H]1C[C@@H](C=O)C(=O)O1**

bond: length (Å)
C1-C2: 1.506
C2=O3: 1.216
C2-N4: 1.370
N4-C5: 1.435
C5-C6: 1.537
C6-C7: 1.514
C7-C8: 1.513
C8=O9: 1.205
C7-C10: 1.518
C10=O11: 1.194
C10-O12: 1.356
O12-C5: 1.436

angle: value (degrees)
C1-C2-O3: 122.9
C1-C2-N4: 115.3
O3-C2-N4: 121.8
C2-N4-C5: 122.2
N4-C5-C6: 115.1
N4-C5-O12: 110.5
C6-C5-O12: 106.6
C5-C6-C7: 104.7
C6-C7-C8: 115.5
C6-C7-C10: 105.1
C8-C7-C10: 109.1
C7-C8-O9: 123.7
C7-C10-O11: 127.4
C7-C10-O12: 109.9

**CC(=O)N[C@@H]1C[C@H](C=O)C(=O)O1**

bond: length (Å)
C1-C2: 1.506
C2=O3: 1.213
C2-N4: 1.374
N4-C5: 1.418
C5-C6: 1.530
C6-C7: 1.517
C7-C8: 1.513
C8=O9: 1.208
C7-C10: 1.533
C10=O11: 1.195
C10-O12: 1.344
O12-C5: 1.457

angle: value (degrees)
C1-C2-O3: 123.1
C1-C2-N4: 114.7
O3-C2-N4: 122.2
C2-N4-C5: 121.3
N4-C5-C6: 112.6
N4-C5-O12: 111.0
C6-C5-O12: 104.5
C5-C6-C7: 103.6
C6-C7-C8: 114.6
C6-C7-C10: 103.4
C8-C7-C10: 106.5
C7-C8-O9: 123.3
C7-C10-O11: 126.6
C7-C10-O12: 109.4

**N#CN1CC[C@@H](C(F)F)C1**

bond: length (Å)
N1#C2: 1.163
C2-N3: 1.333
N3-C4: 1.477
C4-C5: 1.531
C5-C6: 1.532
C6-C7: 1.510
C7-F8: 1.360
C7-F9: 1.359
C6-C10: 1.522
C10-N3: 1.469

angle: value (degrees)
N1-C2-N3: 178.7
C2-N3-C4: 119.2
C2-N3-C10: 119.1
C4-N3-C10: 111.6
N3-C4-C5: 103.6
C4-C5-C6: 104.6
C5-C6-C7: 111.7
C5-C6-C10: 102.5
C7-C6-C10: 110.7
C6-C7-F8: 109.9
C6-C7-F9: 109.7
F8-C7-F9: 107.0
C6-C10-N3: 101.9

**C=C/C(CCCO)=N/C**

bond: length (Å)
C1=C2: 1.337
C2-C3: 1.472
C3-C4: 1.510
C4-C5: 1.534
C5-C6: 1.512
C6-O7: 1.425
C3=N8: 1.282
N8-C9: 1.456

angle: value (degrees)
C1-C2-C3: 125.8
C2-C3-C4: 118.7
C2-C3-N8: 115.1
C4-C3-N8: 126.2
C3-C4-C5: 112.5
C4-C5-C6: 113.6
C5-C6-O7: 108.0
C3-N8-C9: 119.3

**C=C/C(CCCO)=N\C**

bond: length (Å)
C1=C2: 1.338
C2-C3: 1.472
C3-C4: 1.507
C4-C5: 1.534
C5-C6: 1.525
C6-O7: 1.413
C3=N8: 1.284
N8-C9: 1.456

angle: value (degrees)
C1-C2-C3: 124.4
C2-C3-C4: 119.5
C2-C3-N8: 124.0
C4-C3-N8: 116.4
C3-C4-C5: 112.6
C4-C5-C6: 112.3
C5-C6-O7: 112.7
C3-N8-C9: 120.1

**C[C@@H](CC=O)C[Si](C)(C)C**

bond: length (Å)
C1-C2: 1.525
C2-C3: 1.523
C3-C4: 1.502
C4=O5: 1.208
C2-C6: 1.537
C6-Si7: 1.880
Si7-C8: 1.870
Si7-C9: 1.873
Si7-C10: 1.867

angle: value (degrees)
C1-C2-C3: 109.6
C1-C2-C6: 111.0
C3-C2-C6: 111.2
C2-C3-C4: 114.7
C3-C4-O5: 124.7
C2-C6-Si7: 116.7
C6-Si7-C8: 107.6
C6-Si7-C9: 112.8
C6-Si7-C10: 108.5
C8-Si7-C9: 108.8
C8-Si7-C10: 110.0
C9-Si7-C10: 109.0